**Bond dissociation enthalpies, computed (isolated molecules, 298.15 K, some bonds left out, from a machine-learned potential, ±2 kJ/mol)**

**C#Cc1csc(C(C)=O)n1**

| bond | radicals formed | bond dissociation enthalpy (kJ/mol) |
| --- | --- | --- |
| C-C | [C]#C + CC(=O)c1n[c]cs1 | 587 |
| C-C | C#Cc1cs[c]n1 + acetyl radical (C[C]=O) | 412 |
| C-C | C#Cc1csc([C]=O)n1 + methyl radical ([CH3]) | 374 |
| C-H | [C]#Cc1csc(C(C)=O)n1 + hydrogen atom ([H]) | 550 |
| C-H | C#Cc1[c]sc(C(C)=O)n1 + hydrogen atom ([H]) | 498 |
| C-H | C#Cc1csc(C([CH2])=O)n1 + hydrogen atom ([H]) | 401 |

**CC(=O)NNC(=O)NC1CO1**

| bond | radicals formed | bond dissociation enthalpy (kJ/mol) |
| --- | --- | --- |
| C-C | methyl radical ([CH3]) + O=[C]NNC(=O)NC1CO1 | 379 |
| C-N | acetyl radical (C[C]=O) + [NH]NC(=O)NC1CO1 | 311 |
| N-N | CC([NH])=O + [NH]C(=O)NC1CO1 | 330 |
| C-N | CC(=O)N[NH] + O=[C]NC1CO1 | 316 |
| C-N | CC(=O)NN[C]=O + [NH]C1CO1 | 392 |
| C-N | CC(=O)NNC([NH])=O + [CH]1CO1 | 409 |
| C-H | [CH2]C(=O)NNC(=O)NC1CO1 + hydrogen atom ([H]) | 411 |
| N-H | CC(=O)[N]NC(=O)NC1CO1 + hydrogen atom ([H]) | 340 |
| N-H | CC(=O)N[N]C(=O)NC1CO1 + hydrogen atom ([H]) | 331 |
| N-H | CC(=O)NNC(=O)[N]C1CO1 + hydrogen atom ([H]) | 420 |
| C-H | CC(=O)NNC(=O)N[C]1CO1 + hydrogen atom ([H]) | 428 |
| C-H | CC(=O)NNC(=O)NC1[CH]O1 + hydrogen atom ([H]) | 427 |

**CSc1nc2ccc(N)cc2[nH]1**

| bond | radicals formed | bond dissociation enthalpy (kJ/mol) |
| --- | --- | --- |
| C-S | methyl radical ([CH3]) + Nc1ccc2nc([S])[nH]c2c1 | 267 |
| C-S | C[S] + Nc1ccc2n[c][nH]c2c1 | 385 |
| C-N | CSc1nc2cc[c]cc2[nH]1 + amino radical ([NH2]) | 432 |
| C-H | [CH2]Sc1nc2ccc(N)cc2[nH]1 + hydrogen atom ([H]) | 400 |
| C-H | CSc1nc2[c]cc(N)cc2[nH]1 + hydrogen atom ([H]) | 478 |
| C-H | CSc1nc2c[c]c(N)cc2[nH]1 + hydrogen atom ([H]) | 475 |
| N-H | CSc1nc2ccc([NH])cc2[nH]1 + hydrogen atom ([H]) | 367 |
| C-H | CSc1nc2ccc(N)[c]c2[nH]1 + hydrogen atom ([H]) | 478 |
| N-H | CSC1=Nc2ccc(N)cc2[N]1 + hydrogen atom ([H]) | 365 |

**CN(C)c1cccc(CN)n1**

| bond | radicals formed | bond dissociation enthalpy (kJ/mol) |
| --- | --- | --- |
| C-N | methyl radical ([CH3]) + C[N]c1cccc(CN)n1 | 309 |
| C-N | C[N]C + NCc1ccc[c]n1 | 401 |
| C-C | CN(C)c1ccc[c]n1 + [CH2]N | 384 |
| C-N | [CH2]c1cccc(N(C)C)n1 + amino radical ([NH2]) | 314 |
| C-H | [CH2]N(C)c1cccc(CN)n1 + hydrogen atom ([H]) | 379 |
| C-H | CN(C)c1[c]ccc(CN)n1 + hydrogen atom ([H]) | 466 |
| C-H | CN(C)c1c[c]cc(CN)n1 + hydrogen atom ([H]) | 467 |
| C-H | CN(C)c1cc[c]c(CN)n1 + hydrogen atom ([H]) | 478 |
| C-H | CN(C)c1cccc([CH]N)n1 + hydrogen atom ([H]) | 324 |
| N-H | CN(C)c1cccc(C[NH])n1 + hydrogen atom ([H]) | 417 |

**CC(=O)Nc1cc(Br)cc(C=O)c1**

| bond | radicals formed | bond dissociation enthalpy (kJ/mol) |
| --- | --- | --- |
| C-C | methyl radical ([CH3]) + O=[C]Nc1cc(Br)cc(C=O)c1 | 372 |
| C-N | acetyl radical (C[C]=O) + [NH]c1cc(Br)cc(C=O)c1 | 353 |
| C-N | CC([NH])=O + O=Cc1c[c]cc(Br)c1 | 461 |
| C-Br | CC(=O)Nc1c[c]cc(C=O)c1 + bromine atom ([Br]) | 341 |
| C-C | CC(=O)Nc1c[c]cc(Br)c1 + formyl radical ([CH]=O) | 413 |
| C-H | [CH2]C(=O)Nc1cc(Br)cc(C=O)c1 + hydrogen atom ([H]) | 410 |
| N-H | CC(=O)[N]c1cc(Br)cc(C=O)c1 + hydrogen atom ([H]) | 412 |
| C-H | CC(=O)Nc1[c]c(Br)cc(C=O)c1 + hydrogen atom ([H]) | 478 |
| C-H | CC(=O)Nc1cc(Br)[c]c(C=O)c1 + hydrogen atom ([H]) | 483 |
| C-H | CC(=O)Nc1cc(Br)cc([C]=O)c1 + hydrogen atom ([H]) | 383 |
| C-H | CC(=O)Nc1[c]c(C=O)cc(Br)c1 + hydrogen atom ([H]) | 479 |

**C#CCCC(=O)OOC(C)=O**

| bond | radicals formed | bond dissociation enthalpy (kJ/mol) |
| --- | --- | --- |
| C-C | [C]#C + [CH2]CC(=O)OOC(C)=O | 523 |
| C-C | C#C[CH2] + [CH2]C(=O)OOC(C)=O | 316 |
| C-O | C#CCC[C]=O + CC(=O)O[O] | 358 |
| O-O | C#CCCC([O])=O + CC([O])=O | 149 |
| C-O | C#CCCC(=O)O[O] + acetyl radical (C[C]=O) | 362 |
| C-H | [C]#CCCC(=O)OOC(C)=O + hydrogen atom ([H]) | 559 |
| C-H | C#C[CH]CC(=O)OOC(C)=O + hydrogen atom ([H]) | 376 |
| C-H | C#CC[CH]C(=O)OOC(C)=O + hydrogen atom ([H]) | 401 |
| C-H | C#CCCC(=O)OOC([CH2])=O + hydrogen atom ([H]) | 416 |

**NC(=O)c1ccnc(Cl)c1**

| bond | radicals formed | bond dissociation enthalpy (kJ/mol) |
| --- | --- | --- |
| C-N | amino radical ([NH2]) + O=[C]c1ccnc(Cl)c1 | 418 |
| C-C | N[C]=O + Clc1c[c]ccn1 | 414 |
| C-Cl | NC(=O)c1c[c]ncc1 + chlorine atom ([Cl]) | 388 |
| N-H | [NH]C(=O)c1ccnc(Cl)c1 + hydrogen atom ([H]) | 466 |
| C-H | NC(=O)c1[c]cnc(Cl)c1 + hydrogen atom ([H]) | 472 |
| C-H | NC(=O)c1c[c]nc(Cl)c1 + hydrogen atom ([H]) | 455 |
| C-H | NC(=O)c1[c]c(Cl)ncc1 + hydrogen atom ([H]) | 471 |

**CC(C)(C)n1cnnc1**

| bond | radicals formed | bond dissociation enthalpy (kJ/mol) |
| --- | --- | --- |
| C-N | tert-butyl radical (C[C](C)C) + C1=NN=C[N]1 | 368 |
| C-H | [CH2]C(C)(C)n1cnnc1 + hydrogen atom ([H]) | 430 |
| C-H | CC(C)(C)n1[c]nnc1 + hydrogen atom ([H]) | 491 |